**Conformers (computed, gas phase, atoms numbered as in the SMILES, hydrogens last, ±0.4 kJ/mol)**

CC(=O)Cc1nccc(O)n1:

{"conformer": "1", "shape": "C1-C2-C4-C5 37°; C2-C4-C5-N6 -101°; C8-C9-O10-H19 180°", "relative_energy_kj_per_mol": 0.00}
{"conformer": "2", "shape": "C1-C2-C4-C5 174°; C2-C4-C5-N6 -92°; C8-C9-O10-H19 179°", "relative_energy_kj_per_mol": 0.38}
{"conformer": "3", "shape": "C1-C2-C4-C5 -80°; C2-C4-C5-N6 82°; C8-C9-O10-H19 -179°", "relative_energy_kj_per_mol": 1.21}
{"conformer": "4", "shape": "C1-C2-C4-C5 63°; C2-C4-C5-N6 -90°; C8-C9-O10-H19 180°", "relative_energy_kj_per_mol": 1.56}
{"conformer": "5", "shape": "C1-C2-C4-C5 32°; C2-C4-C5-N6 -102°; C8-C9-O10-H19 -1°", "relative_energy_kj_per_mol": 20.80}

CP(C)CC(=O)OCF:

{"conformer": "1", "shape": "C1-P2-C4-C5 55°; P2-C4-C5-O6 -82°; C4-C5-O7-C8 -174°; C5-O7-C8-F9 83°", "relative_energy_kj_per_mol": 0.00}
{"conformer": "2", "shape": "C1-P2-C4-C5 59°; P2-C4-C5-O6 -81°; C4-C5-O7-C8 -180°; C5-O7-C8-F9 -85°", "relative_energy_kj_per_mol": 2.77}
{"conformer": "3", "shape": "C1-P2-C4-C5 176°; P2-C4-C5-O6 -87°; C4-C5-O7-C8 -179°; C5-O7-C8-F9 -84°", "relative_energy_kj_per_mol": 6.18}
{"conformer": "4", "shape": "C1-P2-C4-C5 -60°; P2-C4-C5-O6 80°; C4-C5-O7-C8 177°; C5-O7-C8-F9 -178°", "relative_energy_kj_per_mol": 8.51}

C1C[C@H]2CNC[C@H]2CO1:

{"conformer": "1", "shape": "C4 on C3 equatorial; C6 on C7 axial", "relative_energy_kj_per_mol": 0.00}
{"conformer": "2", "shape": "differs in other angles", "relative_energy_kj_per_mol": 9.94}
{"conformer": "3", "shape": "differs in other angles", "relative_energy_kj_per_mol": 13.90}

C1C[C@H]2CNC[C@@H]2CO1:

{"conformer": "1", "shape": "C4 on C3 equatorial; C6 on C7 equatorial", "relative_energy_kj_per_mol": 0.00}
{"conformer": "2", "shape": "differs in other angles", "relative_energy_kj_per_mol": 21.10}

O=C[C@H]1CCC[C@H]1/C=C/c1cccnn1:

{"conformer": "1", "shape": "O1-C2-C3-C4 -103°; C6-C7-C8-C9 -123°; C8-C9-C10-C11 4°", "relative_energy_kj_per_mol": 0.00}
{"conformer": "2", "shape": "O1-C2-C3-C4 -9°; C6-C7-C8-C9 -3°; C8-C9-C10-C11 179°", "relative_energy_kj_per_mol": 0.87}
{"conformer": "3", "shape": "O1-C2-C3-C4 -9°; C6-C7-C8-C9 -128°; C8-C9-C10-C11 -176°", "relative_energy_kj_per_mol": 1.54}
{"conformer": "4", "shape": "O1-C2-C3-C4 134°; C6-C7-C8-C9 -129°; C8-C9-C10-C11 179°", "relative_energy_kj_per_mol": 2.08}
{"conformer": "5", "shape": "O1-C2-C3-C4 131°; C6-C7-C8-C9 -6°; C8-C9-C10-C11 -16°", "relative_energy_kj_per_mol": 3.16}

O=C[C@H]1CCC[C@H]1/C=C\c1cccnn1:

{"conformer": "1", "shape": "O1-C2-C3-C4 -106°; C6-C7-C8-C9 -150°; C8-C9-C10-C11 161°", "relative_energy_kj_per_mol": 0.00}
{"conformer": "2", "shape": "O1-C2-C3-C4 -9°; C6-C7-C8-C9 -151°; C8-C9-C10-C11 162°", "relative_energy_kj_per_mol": 0.13}
{"conformer": "3", "shape": "O1-C2-C3-C4 -2°; C6-C7-C8-C9 -141°; C8-C9-C10-C11 160°", "relative_energy_kj_per_mol": 3.05}
{"conformer": "4", "shape": "O1-C2-C3-C4 122°; C6-C7-C8-C9 -175°; C8-C9-C10-C11 -164°", "relative_energy_kj_per_mol": 3.36}